# Isomers of C10H14FN3O5 (calculated, isolated molecules, 298.15 K, ±0.3 kcal/mol)

isomer: enthalpy above the lowest of these (kcal/mol)
C[C@H]1c2c(NCNN)oc(F)c2O[C@@]1(CO)C(=O)O: 0.0
C[C@H]1c2c(NCNN)oc(F)c2O[C@]1(CO)C(=O)O: 1.6